**Computed vibrations (isolated molecules, harmonic)**

COC(=O)CNC(=O)c1cccc([N+](=O)[O-])c1, C10H10N2O5:

Frequencies (harmonic, cm-1): 18, 38, 43, 51, 65, 109, 140, 148, 170, 178, 207, 238, 251, 309, 343, 376, 419, 434, 467, 501, 541, 565, 594, 658, 680, 687, 731, 748, 785, 837, 855, 907, 934, 967, 969, 1017, 1018, 1024, 1029, 1096, 1114, 1139, 1178, 1186, 1206, 1220, 1244, 1255, 1299, 1314, 1348, 1385, 1414, 1464, 1485, 1497, 1499, 1508, 1513, 1560, 1594, 1629, 1669, 1731, 1796, 3059, 3072, 3095, 3156, 3190, 3203, 3218, 3222, 3237, 3620
Zero-point energy: 529.1 kJ/mol
Entropy at 298.15 K (vibrations below 60 cm^-1 counted as 60): 540.4 J/(mol K)
Rotational constants (GHz): 0.828, 0.211, 0.170

CC(=O)[C@@H](O)S, C3H6O2S:

Frequencies (harmonic, cm-1): 81, 91, 196, 255, 284, 351, 429, 480, 554, 629, 687, 853, 925, 988, 1050, 1126, 1196, 1285, 1308, 1400, 1443, 1474, 1489, 1769, 2692, 3047, 3084, 3129, 3172, 3706
Zero-point energy: 234.3 kJ/mol
Entropy at 298.15 K (vibrations below 60 cm^-1 counted as 60): 355.2 J/(mol K)
Rotational constants (GHz): 3.755, 2.375, 1.755